Computed molecules in contact (gas phase, best geometry found, against the relaxed molecules far apart, ±0.004 eV)

pair	energy gained on contact (eV)	closest contact
BrBr (bromine) with CC(C)(C)C (neopentane)	0.091	Br···H 2.89 Å
FCCCCBr with ClC(Cl)Cl (chloroform)	0.147	Br···H 2.77 Å
CC/C(C)=N/O with c1ccccc1 (benzene)	0.178	H···H 2.67 Å
CC[C@@H](Cl)CCl with F (hydrogen fluoride)	0.195	Cl···H 2.23 Å
CC=O (acetaldehyde) with C1CO1 (ethylene oxide)	0.236	O···H 2.56 Å
C[O-] (methoxide) with C=CC=O (acrolein)	0.924	O···H 1.88 Å

19
BrBr and CC(C)(C)C, energy gained on contact 0.091 eV
Br -3.508 0.690 -1.088
Br -5.341 0.961 -2.423
C 1.052 -1.319 0.953
C 0.522 -0.098 0.205
C -0.725 0.428 0.913
C 0.166 -0.491 -1.226
C 1.590 0.992 0.185
H 1.321 -1.060 1.978
H 1.939 -1.720 0.461
H 0.300 -2.109 0.990
H -1.115 1.311 0.403
H -0.503 0.713 1.942
H -1.507 -0.335 0.940
H 1.041 -0.873 -1.753
H -0.601 -1.267 -1.238
H -0.216 0.367 -1.782
H 1.867 1.284 1.199
H 2.490 0.644 -0.324
H 1.229 1.880 -0.336

19
FCCCCBr and ClC(Cl)Cl, energy gained on contact 0.147 eV
F 0.247 -2.694 2.291
C -0.731 -1.752 1.996
C -0.094 -0.399 1.787
C 0.983 -0.379 0.704
C 0.435 -0.796 -0.643
Br 1.760 -0.523 -2.049
H -1.254 -2.100 1.105
H -1.432 -1.734 2.829
H 0.343 -0.066 2.729
H -0.890 0.308 1.535
H 1.387 0.630 0.626
H 1.804 -1.038 0.982
H -0.429 -0.206 -0.938
H 0.190 -1.852 -0.692
Cl -1.871 1.552 -2.721
C -0.377 2.457 -2.486
Cl -0.179 2.893 -0.789
Cl -0.343 3.885 -3.508
H 0.449 1.813 -2.759